Geometry, calculated (isolated molecules, Å, at the energy minimum)

18
C8H8ClN
N 2.042 -0.829 -2.058
H -2.248 1.294 1.933
C 2.252 0.403 -1.599
H 3.179 0.885 -1.878
C -0.068 -0.813 -0.912
Cl 1.744 2.670 -0.251
C 1.344 1.077 -0.790
C 0.144 0.473 -0.410
H -2.299 -1.342 1.731
H -0.992 2.220 0.191
C -1.541 0.641 1.433
H -0.991 -1.329 -0.696
C -0.844 1.173 0.422
C -1.425 -0.742 1.990
H -0.538 -1.258 1.631
H -1.382 -0.700 3.078
H 0.730 -2.411 -2.101
C 0.892 -1.414 -1.713

Structure: C/C=C\c1ccncc1Cl

28
C9H13ClN3OP
H 4.877 0.883 -0.919
C -1.932 -1.428 2.212
N 0.990 -2.124 -1.569
H 4.093 2.390 -0.429
H -0.701 2.693 -0.164
N 0.261 -0.667 -0.000
N -0.278 -2.394 -1.204
Cl -2.502 2.805 -1.690
H -1.249 -0.600 2.376
H 3.279 -0.828 -1.596
H -0.779 1.265 -1.236
C -1.348 1.954 -0.622
C 4.219 1.336 -0.180
H 4.713 1.298 0.792
C -0.711 -1.525 -0.269
H -3.203 0.103 -1.045
C -2.133 1.231 0.454
C 2.899 0.642 -0.130
H -1.473 -2.359 2.541
O -2.064 1.588 1.608
H -0.773 -3.169 -1.609
C 2.577 -0.411 -0.887
H -2.841 -1.266 2.789
H 2.159 1.014 0.570
P -2.384 -1.615 0.449
H -3.966 0.169 0.546
C 1.280 -1.067 -0.817
C -3.010 0.082 0.027

Structure: C/C=C/c1n[nH]c([P@@](C)CC(=O)CCl)n1

24
C10H13N
H -2.598 -1.129 0.137
C 1.127 1.785 0.189
H -0.715 -2.168 -0.825
C -0.877 0.023 0.736
H 0.812 4.189 1.339
H -0.620 3.776 2.284
H 1.890 -3.601 -2.614
C 0.102 -0.224 -0.242
C 0.352 3.416 1.952
H 0.128 -3.665 -2.491
H 1.784 -1.060 -2.154
H -1.539 1.436 2.201
C 0.218 2.132 1.187
C -1.985 -0.953 1.020
C -0.796 1.217 1.443
C 0.990 -1.772 -1.964
H -2.632 -0.570 1.807
C 0.084 -1.467 -1.028
H 1.934 2.464 -0.063
N 1.082 0.653 -0.504
H 0.975 3.280 2.836
C 0.971 -3.032 -2.763
H 0.906 -2.813 -3.830
H -1.594 -1.917 1.346

Structure: C/C=C/c1ncc(C)cc1C

24
C10H13N
H -0.525 -3.056 0.568
H -1.379 3.207 2.268
H 1.616 1.148 -2.228
H 1.398 -1.704 -3.362
C -0.189 -0.941 0.806
C 1.152 -0.905 -2.672
H -0.971 2.033 3.520
H -0.806 -0.481 2.801
H -0.003 -2.571 2.179
H 0.261 -2.321 -1.455
C 1.629 0.456 -3.063
C -0.720 1.666 0.220
H -0.918 2.697 -0.052
H 2.636 0.391 -3.476
C 0.128 -2.376 1.116
N -0.271 0.882 -0.760
C -0.946 1.240 1.524
H -2.549 1.980 2.745
C 0.474 -1.266 -1.572
H 1.154 -2.623 0.847
C -0.005 -0.401 -0.483
H 0.986 0.872 -3.840
C -0.662 -0.095 1.798
C -1.489 2.167 2.571

Structure: C/C=C\c1ncc(C)cc1C

21
C9H10FN
H 2.067 -0.695 -0.574
H -1.914 2.441 1.136
C 0.678 -2.211 1.028
C 1.252 -0.037 -0.848
C -0.064 -0.906 1.081
C 0.205 0.137 0.171
C 1.288 0.508 -2.072
H 0.624 -2.653 0.035
H 0.260 -2.917 1.742
H 0.137 1.098 -3.761
H 1.733 -2.074 1.267
C -1.399 1.489 1.124
C 0.270 1.389 -2.719
N -0.451 1.306 0.207
H -1.312 -1.467 2.752
H -0.684 1.357 -2.204
H 2.157 0.271 -2.676
C -1.718 0.508 2.041
C -1.055 -0.702 2.033
F -2.679 0.735 2.949
H 0.608 2.426 -2.712

Structure: C/C=C\c1ncc(F)cc1C

20
C8H7ClN2O2
C -1.001 -0.864 -2.303
H 0.977 1.553 0.310
H 1.832 2.244 2.451
N 0.257 1.229 -2.033
O 1.401 1.160 -2.453
H -1.747 -3.101 0.089
O -0.446 2.227 -2.024
C -0.318 0.007 -1.472
Cl -1.176 -0.525 -3.974
C 0.711 0.454 2.075
C -0.167 -0.262 -0.110
H 0.279 -0.443 2.501
H -2.077 -2.722 -2.351
C -1.345 -2.214 -0.382
N -0.688 -1.379 0.417
H 0.778 1.736 3.778
H 2.269 0.868 3.474
C 1.439 1.382 2.987
C -1.536 -2.013 -1.745
C 0.558 0.664 0.764

Structure: C/C=C/c1nccc(Cl)c1[N+](=O)[O-]